Calculated conformers (gas phase, atoms numbered as in the SMILES, hydrogens last, ±0.4 kJ/mol):

C[C@H]1C[C@H](/C=N/c2ccnnn2)CCC[C@@H]1CO

{"conformer": "1", "shape": "C3-C4-C5-N6 110°; C5-N6-C7-C8 -144°; C15-C16-C17-O18 -63°; C16-C17-O18-H38 69°", "delta_e_kj_per_mol": 0.00}
{"conformer": "2", "shape": "C3-C4-C5-N6 112°; C5-N6-C7-C8 -143°; C15-C16-C17-O18 61°; C16-C17-O18-H38 176°", "delta_e_kj_per_mol": 1.17}
{"conformer": "3", "shape": "C3-C4-C5-N6 106°; C5-N6-C7-C8 -146°; C15-C16-C17-O18 64°; C16-C17-O18-H38 -73°", "delta_e_kj_per_mol": 3.69}
{"conformer": "4", "shape": "C3-C4-C5-N6 -13°; C5-N6-C7-C8 -143°; C15-C16-C17-O18 177°; C16-C17-O18-H38 -64°", "delta_e_kj_per_mol": 3.81}
{"conformer": "5", "shape": "C3-C4-C5-N6 105°; C5-N6-C7-C8 143°; C15-C16-C17-O18 64°; C16-C17-O18-H38 -177°", "delta_e_kj_per_mol": 4.40}

C[C@H]1C[C@H](/C=N\c2ccnnn2)CCC[C@@H]1CO

{"conformer": "1", "shape": "C3-C4-C5-N6 119°; C5-N6-C7-C8 124°; C15-C16-C17-O18 66°; C16-C17-O18-H38 -177°", "delta_e_kj_per_mol": 0.00}
{"conformer": "2", "shape": "C3-C4-C5-N6 124°; C5-N6-C7-C8 -124°; C15-C16-C17-O18 -56°; C16-C17-O18-H38 -73°", "delta_e_kj_per_mol": 3.39}
{"conformer": "3", "shape": "C3-C4-C5-N6 129°; C5-N6-C7-C8 -124°; C15-C16-C17-O18 -72°; C16-C17-O18-H38 174°", "delta_e_kj_per_mol": 5.12}
{"conformer": "4", "shape": "C3-C4-C5-N6 108°; C5-N6-C7-C8 125°; C15-C16-C17-O18 -61°; C16-C17-O18-H38 178°", "delta_e_kj_per_mol": 5.51}
{"conformer": "5", "shape": "C3-C4-C5-N6 127°; C5-N6-C7-C8 -125°; C15-C16-C17-O18 171°; C16-C17-O18-H38 -66°", "delta_e_kj_per_mol": 6.16}

CS(=O)(=O)C[C@H](Br)CC=O

{"conformer": "1", "shape": "C1-S2-C5-C6 64°; S2-C5-C6-Br7 180°; C5-C6-C8-C9 -92°; C6-C8-C9-O10 -25°", "delta_e_kj_per_mol": 0.00}
{"conformer": "2", "shape": "C1-S2-C5-C6 173°; S2-C5-C6-Br7 -173°; C5-C6-C8-C9 53°; C6-C8-C9-O10 -3°", "delta_e_kj_per_mol": 2.95}
{"conformer": "3", "shape": "C1-S2-C5-C6 -66°; S2-C5-C6-Br7 82°; C5-C6-C8-C9 -59°; C6-C8-C9-O10 -14°", "delta_e_kj_per_mol": 4.60}
{"conformer": "4", "shape": "C1-S2-C5-C6 71°; S2-C5-C6-Br7 -162°; C5-C6-C8-C9 -164°; C6-C8-C9-O10 12°", "delta_e_kj_per_mol": 4.79}
{"conformer": "5", "shape": "C1-S2-C5-C6 166°; S2-C5-C6-Br7 -171°; C5-C6-C8-C9 -169°; C6-C8-C9-O10 11°", "delta_e_kj_per_mol": 6.10}